## Bonds broken and formed (computed, isolated molecules, 298.15 K, bond dissociation enthalpies in kcal/mol, machine-learned potential, ±0.5 kcal/mol)

NC(=O)CC=NCCl + ClCl → NC(=O)CC=NC(Cl)Cl + Cl; broken C-H in NC(=O)CC=NCCl 86.5, Cl-Cl in ClCl 57.8; formed C-Cl in NC(=O)CC=NC(Cl)Cl 68.0, H-Cl in Cl 103.0; ΔH 144.3 - 171.0 = -26.7 kcal/mol

NC(=O)CC=NCc1ccccc1 + O → OCc1ccccc1 + N=CCC(N)=O; broken C-N in NC(=O)CC=NCc1ccccc1 64.6, O-H in O 118.6; formed C-O in OCc1ccccc1 81.3, N-H in N=CCC(N)=O 92.1; ΔH 183.2 - 173.4 = 9.8 kcal/mol

NC(=O)CN=CCC(=O)O + O → NC(=O)O + CN=CCC(=O)O; broken C-C in NC(=O)CN=CCC(=O)O 77.0, O-H in O 118.6; formed C-O in NC(=O)O 109.2, C-H in CN=CCC(=O)O 89.2; ΔH 195.6 - 198.4 = -2.8 kcal/mol

NC(=O)CN=CCC(F)(F)F + CCl → CCC(F)(F)F + NC(=O)CN=CCl; broken C-C in NC(=O)CN=CCC(F)(F)F 92.7, C-Cl in CCl 83.6; formed C-C in CCC(F)(F)F 93.9, C-Cl in NC(=O)CN=CCl 87.9; ΔH 176.3 - 181.8 = -5.5 kcal/mol